Calculated electron affinities of radicals (isolated molecules, 298.15 K, ±3 kJ/mol)

radical: anion | electron affinity (kJ/mol)
COC(=O)c1nc2ccc(C([NH])=O)cc2[nH]1: COC(=O)c1nc2ccc(C([NH-])=O)cc2[nH]1 | 311
COC(=O)C1=Nc2ccc(C(N)=O)cc2[N]1: COC(=O)c1nc2ccc(C(N)=O)cc2[n-]1 | 372